Conformers (computed, gas phase, atoms numbered as in the SMILES, hydrogens last, ±0.1 kcal/mol):

CO/C=C/C=C/c1ccc(Cl)cc1:

conformer	shape	ΔE (kcal/mol)
1	C1-O2-C3-C4 0°; C3-C4-C5-C6 180°; C5-C6-C7-C8 177°	0.00
2	C1-O2-C3-C4 171°; C3-C4-C5-C6 180°; C5-C6-C7-C8 175°	1.91
3	C1-O2-C3-C4 2°; C3-C4-C5-C6 36°; C5-C6-C7-C8 -165°	3.14
4	C1-O2-C3-C4 -160°; C3-C4-C5-C6 35°; C5-C6-C7-C8 -163°	4.97

CO/C=C/C=C\c1ccc(Cl)cc1:

conformer	shape	ΔE (kcal/mol)
1	C1-O2-C3-C4 0°; C3-C4-C5-C6 -178°; C5-C6-C7-C8 -140°	0.00
2	C1-O2-C3-C4 178°; C3-C4-C5-C6 177°; C5-C6-C7-C8 144°	2.15
3	C1-O2-C3-C4 -169°; C3-C4-C5-C6 177°; C5-C6-C7-C8 143°	2.15
4	C1-O2-C3-C4 1°; C3-C4-C5-C6 40°; C5-C6-C7-C8 43°	4.22
5	C1-O2-C3-C4 176°; C3-C4-C5-C6 36°; C5-C6-C7-C8 -133°	5.81

CO/C=C\C=C/c1ccc(Cl)cc1:

conformer	shape	ΔE (kcal/mol)
1	C1-O2-C3-C4 -167°; C3-C4-C5-C6 -175°; C5-C6-C7-C8 39°	0.00
2	C1-O2-C3-C4 -2°; C3-C4-C5-C6 172°; C5-C6-C7-C8 143°	3.05
3	C1-O2-C3-C4 161°; C3-C4-C5-C6 -41°; C5-C6-C7-C8 139°	3.15
4	C1-O2-C3-C4 -159°; C3-C4-C5-C6 42°; C5-C6-C7-C8 -136°	3.16

CO/C=C/C=C/c1ccc([N+](=O)[O-])cc1:

conformer	shape	ΔE (kcal/mol)
1	C1-O2-C3-C4 0°; C3-C4-C5-C6 179°; C5-C6-C7-C8 178°; C9-C10-N11-O12 180°	0.00
2	C1-O2-C3-C4 175°; C3-C4-C5-C6 -180°; C5-C6-C7-C8 180°; C9-C10-N11-O12 -1°	1.84
3	C1-O2-C3-C4 -2°; C3-C4-C5-C6 -34°; C5-C6-C7-C8 166°; C9-C10-N11-O12 -1°	3.26
4	C1-O2-C3-C4 162°; C3-C4-C5-C6 -34°; C5-C6-C7-C8 164°; C9-C10-N11-O12 1°	5.10

CO/C=C/C=C\c1ccc([N+](=O)[O-])cc1:

conformer	shape	ΔE (kcal/mol)
1	C1-O2-C3-C4 0°; C3-C4-C5-C6 178°; C5-C6-C7-C8 -39°; C9-C10-N11-O12 -180°	0.00
2	C1-O2-C3-C4 171°; C3-C4-C5-C6 -177°; C5-C6-C7-C8 -144°; C9-C10-N11-O12 1°	2.08
3	C1-O2-C3-C4 -180°; C3-C4-C5-C6 -177°; C5-C6-C7-C8 39°; C9-C10-N11-O12 -177°	2.08
4	C1-O2-C3-C4 1°; C3-C4-C5-C6 39°; C5-C6-C7-C8 43°; C9-C10-N11-O12 179°	4.22
5	C1-O2-C3-C4 1°; C3-C4-C5-C6 40°; C5-C6-C7-C8 44°; C9-C10-N11-O12 -179°	4.22

CO/C=C\C=C/c1ccc([N+](=O)[O-])cc1:

conformer	shape	ΔE (kcal/mol)
1	C1-O2-C3-C4 -170°; C3-C4-C5-C6 -174°; C5-C6-C7-C8 -145°; C9-C10-N11-O12 179°	0.00
2	C1-O2-C3-C4 169°; C3-C4-C5-C6 -37°; C5-C6-C7-C8 152°; C9-C10-N11-O12 -177°	2.92
3	C1-O2-C3-C4 -2°; C3-C4-C5-C6 -172°; C5-C6-C7-C8 39°; C9-C10-N11-O12 1°	3.30